Calculated bond strengths (isolated molecules, 298.15 K, some bonds left out, ±0.5 kcal/mol)

CC(=[N+]=[N-])c1cccs1:

{"bond": "C-C", "radicals_formed": "methyl radical ([CH3]) + [N-]=[N+]=[C]c1cccs1", "bond_dissociation_enthalpy_kcal_per_mol": 79.4}
{"bond": "C-H", "radicals_formed": "[CH2]C(=[N+]=[N-])c1cccs1 + hydrogen atom ([H])", "bond_dissociation_enthalpy_kcal_per_mol": 75.1}
{"bond": "C-H", "radicals_formed": "CC(=[N+]=[N-])c1[c]ccs1 + hydrogen atom ([H])", "bond_dissociation_enthalpy_kcal_per_mol": 115.9}
{"bond": "C-H", "radicals_formed": "CC(=[N+]=[N-])c1c[c]cs1 + hydrogen atom ([H])", "bond_dissociation_enthalpy_kcal_per_mol": 115.3}
{"bond": "C-H", "radicals_formed": "CC(=[N+]=[N-])c1cc[c]s1 + hydrogen atom ([H])", "bond_dissociation_enthalpy_kcal_per_mol": 118.1}

COc1cnnc(F)c1:

{"bond": "C-O", "radicals_formed": "methyl radical ([CH3]) + [O]c1cnnc(F)c1", "bond_dissociation_enthalpy_kcal_per_mol": 74.0}
{"bond": "C-O", "radicals_formed": "methoxy radical (C[O]) + Fc1c[c]cnn1", "bond_dissociation_enthalpy_kcal_per_mol": 103.3}
{"bond": "C-F", "radicals_formed": "COc1c[c]nnc1 + fluorine atom ([F])", "bond_dissociation_enthalpy_kcal_per_mol": 125.4}
{"bond": "C-H", "radicals_formed": "[CH2]Oc1cnnc(F)c1 + hydrogen atom ([H])", "bond_dissociation_enthalpy_kcal_per_mol": 99.3}
{"bond": "C-H", "radicals_formed": "COc1[c]nnc(F)c1 + hydrogen atom ([H])", "bond_dissociation_enthalpy_kcal_per_mol": 108.8}
{"bond": "C-H", "radicals_formed": "COc1[c]c(F)nnc1 + hydrogen atom ([H])", "bond_dissociation_enthalpy_kcal_per_mol": 113.6}

CCN1CCNCC1:

{"bond": "C-C", "radicals_formed": "methyl radical ([CH3]) + [CH2]N1CCNCC1", "bond_dissociation_enthalpy_kcal_per_mol": 81.5}
{"bond": "C-N", "radicals_formed": "ethyl radical ([CH2]C) + C1CNCC[N]1", "bond_dissociation_enthalpy_kcal_per_mol": 79.6}
{"bond": "C-H", "radicals_formed": "[CH2]CN1CCNCC1 + hydrogen atom ([H])", "bond_dissociation_enthalpy_kcal_per_mol": 101.0}
{"bond": "C-H", "radicals_formed": "C[CH]N1CCNCC1 + hydrogen atom ([H])", "bond_dissociation_enthalpy_kcal_per_mol": 92.2}
{"bond": "C-H", "radicals_formed": "CCN1[CH]CNCC1 + hydrogen atom ([H])", "bond_dissociation_enthalpy_kcal_per_mol": 92.7}
{"bond": "C-H", "radicals_formed": "CCN1C[CH]NCC1 + hydrogen atom ([H])", "bond_dissociation_enthalpy_kcal_per_mol": 93.0}
{"bond": "N-H", "radicals_formed": "CCN1CC[N]CC1 + hydrogen atom ([H])", "bond_dissociation_enthalpy_kcal_per_mol": 95.2}

O=C1CC1CCO:

{"bond": "C-C", "radicals_formed": "[CH2]C1CC1=O + [CH2]O", "bond_dissociation_enthalpy_kcal_per_mol": 85.0}
{"bond": "C-O", "radicals_formed": "[CH2]CC1CC1=O + hydroxyl radical ([OH])", "bond_dissociation_enthalpy_kcal_per_mol": 95.9}
{"bond": "C-H", "radicals_formed": "O=C1C[C]1CCO + hydrogen atom ([H])", "bond_dissociation_enthalpy_kcal_per_mol": 96.4}
{"bond": "C-H", "radicals_formed": "O=C1CC1[CH]CO + hydrogen atom ([H])", "bond_dissociation_enthalpy_kcal_per_mol": 97.7}
{"bond": "C-H", "radicals_formed": "O=C1CC1C[CH]O + hydrogen atom ([H])", "bond_dissociation_enthalpy_kcal_per_mol": 94.2}
{"bond": "O-H", "radicals_formed": "[O]CCC1CC1=O + hydrogen atom ([H])", "bond_dissociation_enthalpy_kcal_per_mol": 106.6}

COC(=O)CC(=S)C=O:

{"bond": "C-O", "radicals_formed": "methyl radical ([CH3]) + [O]C(=O)CC(=S)C=O", "bond_dissociation_enthalpy_kcal_per_mol": 89.6}
{"bond": "C-O", "radicals_formed": "methoxy radical (C[O]) + O=[C]CC(=S)C=O", "bond_dissociation_enthalpy_kcal_per_mol": 99.8}
{"bond": "C-C", "radicals_formed": "CO[C]=O + [CH2]C(=S)C=O", "bond_dissociation_enthalpy_kcal_per_mol": 73.5}
{"bond": "C-C", "radicals_formed": "[CH2]C(=O)OC + O=C[C]=S", "bond_dissociation_enthalpy_kcal_per_mol": 77.0}
{"bond": "C-C", "radicals_formed": "COC(=O)C[C]=S + formyl radical ([CH]=O)", "bond_dissociation_enthalpy_kcal_per_mol": 78.6}
{"bond": "C-H", "radicals_formed": "[CH2]OC(=O)CC(=S)C=O + hydrogen atom ([H])", "bond_dissociation_enthalpy_kcal_per_mol": 100.0}
{"bond": "C-H", "radicals_formed": "COC(=O)[CH]C(=S)C=O + hydrogen atom ([H])", "bond_dissociation_enthalpy_kcal_per_mol": 85.5}
{"bond": "C-H", "radicals_formed": "COC(=O)CC(=S)[C]=O + hydrogen atom ([H])", "bond_dissociation_enthalpy_kcal_per_mol": 71.2}

CC(CCl)CN(C)C:

{"bond": "C-C", "radicals_formed": "methyl radical ([CH3]) + CN(C)C[CH]CCl", "bond_dissociation_enthalpy_kcal_per_mol": 87.7}
{"bond": "C-C", "radicals_formed": "C[CH]CN(C)C + [CH2]Cl", "bond_dissociation_enthalpy_kcal_per_mol": 87.9}
{"bond": "C-Cl", "radicals_formed": "[CH2]C(C)CN(C)C + chlorine atom ([Cl])", "bond_dissociation_enthalpy_kcal_per_mol": 85.8}
{"bond": "C-C", "radicals_formed": "C[CH]CCl + [CH2]N(C)C", "bond_dissociation_enthalpy_kcal_per_mol": 79.2}
{"bond": "C-N", "radicals_formed": "[CH2]C(C)CCl + C[N]C", "bond_dissociation_enthalpy_kcal_per_mol": 80.1}
{"bond": "C-N", "radicals_formed": "C[N]CC(C)CCl + methyl radical ([CH3])", "bond_dissociation_enthalpy_kcal_per_mol": 77.5}
{"bond": "C-H", "radicals_formed": "[CH2]C(CCl)CN(C)C + hydrogen atom ([H])", "bond_dissociation_enthalpy_kcal_per_mol": 102.2}
{"bond": "C-H", "radicals_formed": "C[C](CCl)CN(C)C + hydrogen atom ([H])", "bond_dissociation_enthalpy_kcal_per_mol": 94.9}
{"bond": "C-H", "radicals_formed": "CC([CH]Cl)CN(C)C + hydrogen atom ([H])", "bond_dissociation_enthalpy_kcal_per_mol": 98.0}
{"bond": "C-H", "radicals_formed": "CC([CH]N(C)C)CCl + hydrogen atom ([H])", "bond_dissociation_enthalpy_kcal_per_mol": 91.8}
{"bond": "C-H", "radicals_formed": "[CH2]N(C)CC(C)CCl + hydrogen atom ([H])", "bond_dissociation_enthalpy_kcal_per_mol": 92.2}

CC#Cc1ncccn1:

{"bond": "C-C", "radicals_formed": "methyl radical ([CH3]) + [C]#Cc1ncccn1", "bond_dissociation_enthalpy_kcal_per_mol": 127.3}
{"bond": "C-C", "radicals_formed": "[C]#CC + [c]1ncccn1", "bond_dissociation_enthalpy_kcal_per_mol": 133.5}
{"bond": "C-H", "radicals_formed": "[CH2]C#Cc1ncccn1 + hydrogen atom ([H])", "bond_dissociation_enthalpy_kcal_per_mol": 89.3}
{"bond": "C-H", "radicals_formed": "CC#Cc1n[c]ccn1 + hydrogen atom ([H])", "bond_dissociation_enthalpy_kcal_per_mol": 106.4}
{"bond": "C-H", "radicals_formed": "CC#Cc1nc[c]cn1 + hydrogen atom ([H])", "bond_dissociation_enthalpy_kcal_per_mol": 114.6}